## Bond lengths and angles of CO/C(=C/C(C)(C)[C@@H](Cl)B(O)O)n1cccc1, calculated (isolated molecules, atoms numbered as in the SMILES, hydrogens last)

| bond | length (Å) |
| --- | --- |
| C1-O2 | 1.416 |
| O2-C3 | 1.359 |
| C3=C4 | 1.338 |
| C4-C5 | 1.514 |
| C5-C6 | 1.534 |
| C5-C7 | 1.532 |
| C5-C8 | 1.550 |
| C8-Cl9 | 1.816 |
| C8-B10 | 1.592 |
| B10-O11 | 1.357 |
| B10-O12 | 1.359 |
| C3-N13 | 1.408 |
| N13:C14 | 1.375 |
| C14:C15 | 1.371 |
| C15:C16 | 1.423 |
| C16:C17 | 1.370 |
| C17:N13 | 1.373 |

| angle | value (degrees) |
| --- | --- |
| C1-O2-C3 | 116.9 |
| O2-C3-C4 | 125.5 |
| O2-C3-N13 | 109.1 |
| C4-C3-N13 | 125.4 |
| C3-C4-C5 | 130.7 |
| C4-C5-C6 | 106.9 |
| C4-C5-C7 | 115.6 |
| C4-C5-C8 | 110.3 |
| C6-C5-C7 | 107.4 |
| C6-C5-C8 | 109.3 |
| C7-C5-C8 | 107.3 |
| C5-C8-Cl9 | 111.1 |
| C5-C8-B10 | 115.2 |
| Cl9-C8-B10 | 107.7 |